# Calculated conformers (isolated molecules, atoms numbered as in the SMILES, hydrogens last, machine-learned potential, ±0.1 kcal/mol)

## NC[C@](N)(O)Cc1ccc([N+](=O)[O-])cc1

conformer	shape	ΔE (kcal/mol)
1	H16-N1-C2-C3 -93°; N1-C2-C3-N4 66°; C2-C3-N4-H20 -179°; C2-C3-O5-H22 45°; C2-C3-C6-C7 -175°; hydrogen bond O5-H···N1 2.23 Å	0.00
2	H16-N1-C2-C3 -154°; N1-C2-C3-N4 170°; C2-C3-N4-H20 178°; C2-C3-O5-H22 -35°; C2-C3-C6-C7 -176°; hydrogen bond O5-H···N1 2.11 Å	0.31
3	H16-N1-C2-C3 88°; N1-C2-C3-N4 174°; C2-C3-N4-H20 -59°; C2-C3-O5-H22 -40°; C2-C3-C6-C7 -47°; hydrogen bond O5-H···N1 2.18 Å	0.86
4	H16-N1-C2-C3 -97°; N1-C2-C3-N4 67°; C2-C3-N4-H20 -172°; C2-C3-O5-H22 45°; C2-C3-C6-C7 -49°; hydrogen bond O5-H···N1 2.21 Å	1.26
5	H16-N1-C2-C3 -146°; N1-C2-C3-N4 67°; C2-C3-N4-H20 -166°; C2-C3-O5-H22 65°; C2-C3-C6-C7 -50°	1.48

## N#CCC(=O)OC(=O)CC(N)=O

conformer	shape	ΔE (kcal/mol)
1	C2-C3-C4-O5 -152°; C3-C4-O6-C7 44°; C4-O6-C7-O8 21°; O6-C7-C9-C10 167°; C7-C9-C10-N11 -75°; hydrogen bond N11-H···N1 2.26 Å	0.00
2	C2-C3-C4-O5 -7°; C3-C4-O6-C7 150°; C4-O6-C7-O8 163°; O6-C7-C9-C10 -44°; C7-C9-C10-N11 175°	0.06
3	C2-C3-C4-O5 151°; C3-C4-O6-C7 -49°; C4-O6-C7-O8 -15°; O6-C7-C9-C10 155°; C7-C9-C10-N11 30°; hydrogen bond N11-H···O8 2.05 Å	0.17
4	C2-C3-C4-O5 134°; C3-C4-O6-C7 -156°; C4-O6-C7-O8 -147°; O6-C7-C9-C10 51°; C7-C9-C10-N11 125°	0.71
5	C2-C3-C4-O5 149°; C3-C4-O6-C7 -47°; C4-O6-C7-O8 -13°; O6-C7-C9-C10 -32°; C7-C9-C10-N11 -67°; hydrogen bond N11-H···N1 2.24 Å	0.80

## O=S(=O)(CO)NCBr

conformer	shape	ΔE (kcal/mol)
1	O1-S2-C4-O5 178°; S2-C4-O5-H11 61°; O1-S2-N6-C7 -34°; S2-N6-C7-Br8 -83°	0.00
2	O1-S2-C4-O5 -47°; S2-C4-O5-H11 61°; O1-S2-N6-C7 10°; S2-N6-C7-Br8 -87°	2.46
3	O1-S2-C4-O5 -47°; S2-C4-O5-H11 59°; O1-S2-N6-C7 -133°; S2-N6-C7-Br8 84°	2.80
4	O1-S2-C4-O5 -78°; S2-C4-O5-H11 -58°; O1-S2-N6-C7 164°; S2-N6-C7-Br8 91°	2.93

## C/N=C\Cc1ccc(OC)cc1

conformer	shape	ΔE (kcal/mol)
1	N2-C3-C4-C5 178°; C3-C4-C5-C6 98°; C7-C8-O9-C10 -1°	0.00
2	N2-C3-C4-C5 -127°; C3-C4-C5-C6 -114°; C7-C8-O9-C10 1°	0.26
3	N2-C3-C4-C5 129°; C3-C4-C5-C6 -64°; C7-C8-O9-C10 -1°	0.33
4	N2-C3-C4-C5 97°; C3-C4-C5-C6 -108°; C7-C8-O9-C10 180°	0.84

## OCc1ncc(C(F)(F)F)cn1

conformer	shape	ΔE (kcal/mol)
1	H13-O1-C2-C3 2°; O1-C2-C3-N4 -1°; C5-C6-C7-F8 -29°; hydrogen bond O1-H···N4 2.03 Å	0.00
2	H13-O1-C2-C3 180°; O1-C2-C3-N4 -90°; C5-C6-C7-F8 153°	4.78

## O=C(Cl)C(=O)c1ccco1

conformer	shape	ΔE (kcal/mol)
1	O1-C2-C4-O5 -180°; C2-C4-C6-C7 0°	0.00
2	O1-C2-C4-O5 -91°; C2-C4-C6-C7 -179°	1.40
3	O1-C2-C4-O5 -179°; C2-C4-C6-C7 -180°	2.17